Computed geometry and vibrations (gas phase, Å, at the energy minimum):

COc1cccc(/C=N/c2nnsn2)c1N, C9H9N5OS:

Frequencies (harmonic, cm-1): 17, 40, 73, 88, 124, 161, 189, 240, 247, 274, 298, 312, 320, 362, 373, 480, 511, 533, 556, 569, 579, 585, 616, 687, 716, 745, 759, 786, 794, 842, 860, 882, 896, 959, 963, 1021, 1028, 1093, 1106, 1172, 1184, 1199, 1212, 1238, 1255, 1302, 1347, 1360, 1389, 1411, 1477, 1485, 1505, 1507, 1519, 1520, 1598, 1626, 1651, 1672, 3025, 3095, 3095, 3161, 3182, 3207, 3221, 3524, 3720
Zero-point energy: 482 kJ/mol
Entropy at 298.15 K (vibrations below 60 cm^-1 counted as 60): 497.1 J/(mol K)
Rotational constants (GHz): 1.502, 0.193, 0.171

25
COc1cccc(/C=N/c2nnsn2)c1N C9H9N5OS
C 0.42 0.20 0.63
O -1.98 1.04 -1.95
H -2.23 3.00 -2.58
N 1.32 -2.03 0.47
C -1.18 2.38 -0.08
N -0.46 -0.98 -1.30
C -1.21 1.23 -0.84
S 3.25 -5.03 1.39
H 1.83 -0.70 1.98
H 1.07 1.43 2.27
C 1.25 -0.89 1.08
N 3.09 -2.71 2.00
C -2.82 2.11 -2.33
C 2.17 -2.98 1.00
H -1.13 -0.99 -2.05
N 2.14 -4.22 0.55
C 0.43 1.39 1.40
H -0.33 3.37 1.64
C -0.35 2.46 1.05
H -3.53 2.36 -1.54
H -1.80 3.23 -0.35
H -3.36 1.78 -3.21
C -0.41 0.11 -0.51
H 0.06 -1.80 -1.03
N 3.77 -3.75 2.32

COc1cccc(/C=N\c2nnsn2)c1N, C9H9N5OS:

Frequencies (harmonic, cm-1): 23, 52, 54, 74, 127, 133, 187, 239, 251, 275, 310, 325, 348, 373, 436, 496, 515, 535, 546, 561, 587, 608, 654, 663, 681, 739, 755, 793, 832, 848, 855, 873, 899, 912, 970, 988, 1023, 1101, 1109, 1173, 1180, 1184, 1205, 1217, 1277, 1288, 1314, 1319, 1382, 1413, 1480, 1493, 1506, 1513, 1519, 1529, 1632, 1649, 1673, 1690, 3027, 3098, 3117, 3162, 3193, 3207, 3222, 3566, 3667
Zero-point energy: 482 kJ/mol
Entropy at 298.15 K (vibrations below 60 cm^-1 counted as 60): 497.5 J/(mol K)
Rotational constants (GHz): 1.100, 0.265, 0.242

25
COc1cccc(/C=N\c2nnsn2)c1N C9H9N5OS
N -1.27 0.81 1.90
C -0.85 -0.54 -0.08
H 2.11 -1.71 -1.26
H -2.02 1.30 1.44
C 2.70 0.93 2.76
N -2.94 -0.58 -1.41
H 3.27 1.41 1.96
C 1.41 -1.19 -0.63
N -2.21 -0.99 -3.63
H 2.77 1.53 3.66
N -1.69 1.03 -2.66
C -2.30 -0.63 -0.30
S -1.41 -0.14 -4.75
C 0.98 0.16 1.32
H 2.93 -0.48 0.71
C -2.26 -0.22 -2.56
C 0.06 -1.21 -0.92
C -0.40 0.15 1.04
H -0.80 1.39 2.57
C 1.88 -0.50 0.50
H 3.10 -0.06 2.95
N -1.17 1.22 -3.83
H -2.91 -0.79 0.58
H -0.31 -1.76 -1.77
O 1.32 0.87 2.44